Computed tautomers (isolated molecules, 298.15 K, from a machine-learned potential, ±1.9 kJ/mol)

tautomer A: tautomer B; ΔH (A to B) (kJ/mol); ΔG (A to B) (kJ/mol)
- CC(=O)C1COC(CN)C1: C=C(O)C1COC(CN)C1; 54.5; 51.5
- CC(=O)C1COC(CN)C1: CC(O)=C1COC(CN)C1; 45.3; 41.9